Conformers, computed (isolated molecules, atoms numbered as in the SMILES, hydrogens last, ±0.4 kJ/mol):

C#C/C=C\CCC#N:

{"conformer": "1", "shape": "C3-C4-C5-C6 114°; C4-C5-C6-C7 61°", "energy_above_the_lowest_kj_per_mol": 0.0}
{"conformer": "2", "shape": "C3-C4-C5-C6 -109°; C4-C5-C6-C7 -60°", "energy_above_the_lowest_kj_per_mol": 0.1}
{"conformer": "3", "shape": "C3-C4-C5-C6 -106°; C4-C5-C6-C7 -177°", "energy_above_the_lowest_kj_per_mol": 1.7}
{"conformer": "4", "shape": "C3-C4-C5-C6 -116°; C4-C5-C6-C7 64°", "energy_above_the_lowest_kj_per_mol": 3.6}
{"conformer": "5", "shape": "C3-C4-C5-C6 0°; C4-C5-C6-C7 -180°", "energy_above_the_lowest_kj_per_mol": 10.5}

C#C/C=C\CCCO:

{"conformer": "1", "shape": "C3-C4-C5-C6 -105°; C4-C5-C6-C7 64°; C5-C6-C7-O8 61°; C6-C7-O8-H18 -80°", "energy_above_the_lowest_kj_per_mol": 0.0}
{"conformer": "2", "shape": "C3-C4-C5-C6 -119°; C4-C5-C6-C7 67°; C5-C6-C7-O8 -74°; C6-C7-O8-H18 65°", "energy_above_the_lowest_kj_per_mol": 7.4}
{"conformer": "3", "shape": "C3-C4-C5-C6 -113°; C4-C5-C6-C7 -178°; C5-C6-C7-O8 63°; C6-C7-O8-H18 -178°", "energy_above_the_lowest_kj_per_mol": 8.4}
{"conformer": "4", "shape": "C3-C4-C5-C6 -113°; C4-C5-C6-C7 67°; C5-C6-C7-O8 179°; C6-C7-O8-H18 178°", "energy_above_the_lowest_kj_per_mol": 9.5}
{"conformer": "5", "shape": "C3-C4-C5-C6 100°; C4-C5-C6-C7 58°; C5-C6-C7-O8 56°; C6-C7-O8-H18 178°", "energy_above_the_lowest_kj_per_mol": 9.7}